Bonds broken and formed (calculated, isolated molecules, 298.15 K, bond dissociation enthalpies in kJ/mol, ±2 kJ/mol)

COC(=O)c1cc(C(C)=O)ccn1 + ClCl -> Cl + COC(=O)c1cc(C(C)=O)cc(Cl)n1: ΔH -124.7 kJ/mol
  broken: H-C in COC(=O)c1cc(C(C)=O)ccn1 452.2, Cl-Cl in ClCl 242.0
  formed: H-Cl in Cl 431.1, C-Cl in COC(=O)c1cc(C(C)=O)cc(Cl)n1 387.8

COC(=O)c1cc(C2CC2)ccn1 + BrBr -> COC(=O)c1cc(Br)ccn1 + BrC1CC1: ΔH 5.4 kJ/mol
  broken: C-C in COC(=O)c1cc(C2CC2)ccn1 476.1, Br-Br in BrBr 192.5
  formed: C-Br in COC(=O)c1cc(Br)ccn1 338.9, C-Br in BrC1CC1 324.3

COC(=O)c1cc(N(C)C)ccn1 + O -> CN(C)c1ccnc(O)c1 + COC=O: ΔH 19.7 kJ/mol
  broken: C-C in COC(=O)c1cc(N(C)C)ccn1 421.4, O-H in O 496.4
  formed: C-O in CN(C)c1ccnc(O)c1 482.2, C-H in COC=O 415.9

COC(=O)c1cc(N)ccn1 + OO -> COC(=O)c1cc(O)ccn1 + NO: ΔH -83.0 kJ/mol
  broken: C-N in COC(=O)c1cc(N)ccn1 446.6, O-O in OO 209.5
  formed: C-O in COC(=O)c1cc(O)ccn1 473.2, N-O in NO 265.9